Distorted molecules, calculated positions (Å) and forces (kcal/mol/Å, ±0.2). Atoms in the order of the SMILES, hydrogens last

**N#CC[C@@H](O)CC(=O)C[C@H]1CO1**

Energy above the relaxed shape: 6.5 kcal/mol

{"atoms": ["N", "C", "C", "C", "O", "C", "C", "O", "C", "C", "C", "O", "H", "H", "H", "H", "H", "H", "H", "H", "H", "H", "H"],
 "positions": [[1.293, 4.122, -1.413], [1.342, 3.082, -1.918], [1.386, 1.74, -2.404], [0.316, 0.833, -1.891], [0.434, -0.389, -2.586], [0.534, 0.649, -0.397], [-0.492, -0.268, 0.229], [-1.276, -0.906, -0.446], [-0.489, -0.356, 1.734], [-1.41, -1.415, 2.259], [-0.919, -2.756, 2.555], [-1.165, -1.817, 3.607], [1.186, 1.823, -3.581], [2.355, 1.31, -2.371], [-0.674, 1.271, -2.054], [-0.27, -0.953, -2.247], [0.514, 1.61, 0.123], [1.522, 0.214, -0.22], [0.53, -0.54, 2.082], [-0.767, 0.625, 2.13], [-2.458, -1.303, 2.011], [0.126, -2.984, 2.383], [-1.601, -3.596, 2.521]],
 "forces": [[-0.6, 0.3, -4.2], [1.7, 15.9, 22.3], [-24.1, 6.0, -106.5], [-6.0, -8.9, 21.1], [2.3, 3.3, -1.4], [-6.5, -7.0, 4.4], [1.6, 1.3, 2.2], [-0.6, -0.5, -0.9], [-0.1, -0.4, 0.0], [-0.1, -0.2, 0.6], [-0.1, -0.5, -0.3], [0.0, 0.2, 0.1], [10.1, -3.6, 52.4], [20.5, -9.1, 11.1], [2.3, 1.4, -0.9], [0.2, 0.8, 0.4], [-0.1, 0.5, 0.1], [-0.2, 0.0, -0.3], [0.0, -0.1, -0.1], [-0.2, 0.2, 0.0], [-0.1, 0.0, 0.0], [-0.1, 0.0, 0.1], [0.3, 0.4, 0.1]]}

**N/C=C\C[C@@H]1CO1**

Energy above the relaxed shape: 17.0 kcal/mol

{"atoms": ["N", "C", "C", "C", "C", "C", "O", "H", "H", "H", "H", "H", "H", "H", "H", "H"],
 "positions": [[-2.061, -0.635, -0.005], [-1.825, 0.614, -0.556], [-0.676, 1.044, -0.914], [0.627, 0.3, -0.898], [1.159, 0.211, 0.508], [1.886, -0.953, 0.963], [0.568, -0.634, 1.434], [-1.345, -1.058, 0.649], [-2.999, -0.695, 0.528], [-2.722, 1.218, -0.743], [-0.665, 1.995, -1.439], [0.41, -0.698, -1.19], [1.339, 0.625, -1.569], [1.44, 1.236, 0.987], [2.687, -0.8, 1.753], [2.032, -1.789, 0.338]],
 "forces": [[-44.0, -39.2, 64.5], [-75.8, -25.8, 29.4], [83.0, 56.9, -55.2], [-51.5, -19.1, 57.6], [36.4, 75.2, -2.2], [41.2, 25.8, 52.0], [-18.0, -28.5, 5.4], [-18.4, 25.8, -31.3], [49.3, 5.3, -33.3], [9.2, -7.4, 3.6], [0.0, 0.0, 4.6], [-4.7, -29.0, -7.5], [34.1, 28.5, -28.0], [-9.5, -40.8, -22.1], [-24.8, -7.2, -24.4], [-6.4, -20.3, -13.3]]}

**C#C/C=C/OP(=O)(O)O**

Energy above the relaxed shape: 20.6 kcal/mol

{"atoms": ["C", "C", "C", "C", "O", "P", "O", "O", "O", "H", "H", "H", "H", "H"],
 "positions": [[-3.277, 2.18, -0.085], [-2.41, 1.62, 0.298], [-1.294, 0.915, 0.827], [-0.541, 0.123, 0.064], [0.508, -0.564, 0.633], [1.646, -1.167, -0.293], [1.199, -1.708, -1.566], [2.669, 0.026, -0.365], [2.354, -2.167, 0.69], [-4.194, 2.773, -0.499], [-1.056, 1.029, 1.876], [-0.707, -0.055, -0.989], [3.193, -0.004, -1.171], [1.992, -3.055, 0.618]],
 "forces": [[-323.8, 209.2, -144.2], [262.3, -169.2, 116.4], [3.8, -2.7, 0.0], [-2.4, 2.0, 0.7], [2.3, -1.8, -0.2], [-1.8, 1.3, 0.2], [0.2, -0.2, 0.0], [0.5, -0.1, -0.3], [0.4, -0.3, 0.3], [58.2, -37.7, 26.5], [0.2, -0.3, -0.3], [0.1, 0.0, 0.6], [-0.2, 0.0, 0.3], [0.0, -0.1, 0.0]]}

**CC(=O)C1=C[C@@H]1C**

Energy above the relaxed shape: 5.2 kcal/mol

{"atoms": ["C", "C", "O", "C", "C", "C", "C", "H", "H", "H", "H", "H", "H", "H", "H"],
 "positions": [[-1.283, -2.009, -1.011], [-1.272, -0.819, -0.079], [-2.042, -0.688, 0.852], [-0.2, 0.133, -0.282], [0.858, 0.494, -0.975], [0.473, 1.408, 0.217], [1.262, 1.428, 1.485], [-0.376, -2.538, -0.933], [-1.392, -1.613, -2.032], [-2.143, -2.63, -0.739], [1.542, 0.319, -1.738], [0.003, 2.306, -0.055], [1.761, 0.411, 1.66], [2.078, 2.213, 1.409], [0.633, 1.658, 2.328]],
 "forces": [[-40.7, 25.2, -2.5], [2.4, -14.1, 11.2], [-4.2, -0.6, -4.0], [26.7, 27.9, -9.2], [-36.4, 10.9, 49.4], [4.6, -50.7, -20.9], [45.1, -12.8, -4.0], [25.2, -15.4, 1.1], [1.3, -8.2, 4.6], [7.3, 1.2, -5.3], [21.5, -5.7, -24.9], [-13.5, 27.9, -5.1], [-15.7, 33.3, -4.2], [-19.9, -20.9, 5.8], [-3.8, 1.9, 8.3]]}

**N#CCc1ncccc1C(N)=O**

Energy above the relaxed shape: 16.0 kcal/mol

{"atoms": ["N", "C", "C", "C", "N", "C", "C", "C", "C", "C", "N", "O", "H", "H", "H", "H", "H", "H", "H"],
 "positions": [[-2.279, 0.358, 2.515], [-2.244, 0.131, 1.383], [-2.141, -0.136, -0.053], [-0.784, 0.27, -0.586], [-0.799, 1.209, -1.529], [0.372, 1.622, -2.027], [1.707, 1.183, -1.652], [1.609, 0.165, -0.609], [0.402, -0.289, -0.092], [0.365, -1.39, 0.923], [1.288, -1.29, 1.919], [-0.404, -2.327, 0.825], [-2.311, -1.199, -0.212], [-2.896, 0.44, -0.582], [0.313, 2.377, -2.799], [2.514, 1.507, -2.034], [2.54, -0.257, -0.256], [1.669, -0.388, 2.142], [1.189, -1.945, 2.675]],
 "forces": [[0.0, 0.1, 0.6], [0.2, -0.1, -0.9], [-0.1, 0.1, 0.3], [-0.9, -1.4, 1.2], [13.4, -1.4, 0.7], [54.6, 2.2, -5.5], [-223.6, -91.2, 106.8], [29.6, 34.4, -36.7], [2.3, 7.7, -7.9], [1.9, -0.8, 0.5], [-0.3, 0.8, -0.3], [-0.2, 0.7, -0.3], [0.2, 0.0, -0.1], [-0.1, 0.2, -0.1], [-5.0, 1.2, -1.1], [129.3, 51.8, -61.1], [-1.2, -3.6, 3.8], [0.0, -0.3, -0.2], [-0.1, -0.3, 0.2]]}

**C[Si](C)(C)CC(=O)OCCO**

Energy above the relaxed shape: 7.2 kcal/mol

{"atoms": ["C", "Si", "C", "C", "C", "C", "O", "O", "C", "C", "O", "H", "H", "H", "H", "H", "H", "H", "H", "H", "H", "H", "H", "H", "H", "H", "H"],
 "positions": [[1.309, -1.47, -2.827], [0.363, -0.971, -1.223], [-0.979, 0.278, -1.602], [-0.354, -2.524, -0.461], [1.642, -0.232, -0.046], [0.99, 0.319, 1.182], [0.647, -0.378, 2.139], [0.674, 1.589, 1.025], [-0.023, 2.218, 2.12], [-1.544, 2.107, 1.944], [-2.012, 0.753, 1.864], [1.717, -0.55, -3.219], [0.607, -1.938, -3.497], [2.088, -2.147, -2.588], [-1.656, -0.101, -2.363], [-0.526, 1.189, -1.956], [-1.493, 0.488, -0.703], [-0.823, -2.229, 0.512], [-1.122, -2.955, -1.09], [0.407, -3.283, -0.265], [2.358, -1.023, 0.248], [2.166, 0.569, -0.557], [0.248, 1.746, 3.066], [0.217, 3.225, 2.129], [-2.05, 2.587, 2.761], [-1.814, 2.574, 0.998], [-1.36, 0.16, 2.286]],
 "forces": [[-27.8, 24.9, 33.1], [4.2, -20.1, -23.7], [22.7, -15.8, -13.9], [-2.8, 15.6, 22.8], [10.3, -2.9, 13.1], [-12.8, -48.3, 7.6], [10.8, 23.1, -17.2], [-4.0, 28.0, 11.6], [-35.9, -49.1, 7.4], [14.4, -28.0, -15.7], [13.8, -1.3, 4.3], [3.9, 1.9, -12.1], [-2.5, -0.6, -9.9], [19.0, -15.4, 3.2], [-2.5, -0.2, 0.6], [2.5, 9.5, -4.9], [-19.3, 6.2, 22.3], [7.3, -9.6, -15.3], [-4.5, -2.1, -3.8], [-1.4, 2.7, 0.2], [-9.3, 8.8, -3.8], [3.3, 1.1, -3.2], [5.5, 0.7, -4.4], [18.5, 43.2, -3.4], [-2.2, 12.2, 9.9], [-3.2, 2.9, 1.1], [-8.0, 12.5, -5.8]]}

**Cc1ccc(C(F)(F)F)cc1**

Energy above the relaxed shape: 15.9 kcal/mol

{"atoms": ["C", "C", "C", "C", "C", "C", "F", "F", "F", "C", "C", "H", "H", "H", "H", "H", "H", "H"],
 "positions": [[0.201, -2.864, -0.545], [0.095, -1.388, -0.285], [-1.141, -0.797, -0.02], [-1.357, 0.616, 0.267], [-0.097, 1.351, 0.241], [-0.194, 2.81, 0.564], [-0.054, 3.039, 1.88], [0.755, 3.524, -0.052], [-1.376, 3.326, 0.208], [1.142, 0.78, -0.021], [1.232, -0.581, -0.283], [0.366, -3.406, 0.386], [1.034, -3.085, -1.21], [-0.711, -3.249, -0.996], [-2.034, -1.407, -0.026], [-2.205, 1.009, 0.439], [2.029, 1.396, -0.03], [2.197, -1.02, -0.494]],
 "forces": [[-1.3, -0.1, 0.6], [-2.9, 9.9, 1.8], [-32.6, 45.4, 12.4], [233.4, -109.9, -48.0], [-56.6, -3.7, 6.1], [5.9, 0.9, 0.0], [-0.4, 0.5, 0.3], [0.7, 2.2, -0.4], [-0.3, 0.3, 0.1], [-9.8, -3.3, 1.0], [0.3, -0.8, 0.0], [0.0, 0.0, -0.1], [-0.1, 0.3, 0.0], [0.2, 0.0, 0.0], [0.9, -5.4, -1.2], [-136.4, 63.1, 27.4], [-1.4, 0.8, 0.2], [0.4, -0.1, -0.2]]}

**C=CS[C@@H](C=C)[C@@H]1CO1**

Energy above the relaxed shape: 8.2 kcal/mol

{"atoms": ["C", "C", "S", "C", "C", "C", "C", "C", "O", "H", "H", "H", "H", "H", "H", "H", "H", "H", "H"],
 "positions": [[-1.88, -2.386, -0.924], [-1.069, -1.372, -0.62], [0.633, -1.606, -0.273], [1.23, 0.104, -0.086], [0.919, 0.911, -1.31], [0.105, 1.967, -1.342], [0.822, 0.792, 1.195], [0.365, 0.097, 2.393], [-0.56, 0.789, 1.543], [-1.528, -3.406, -0.99], [-2.927, -2.201, -1.111], [-1.425, -0.355, -0.548], [2.183, -0.027, -0.042], [1.386, 0.56, -2.223], [-0.079, 2.49, -2.268], [-0.4, 2.325, -0.456], [1.3, 1.76, 1.326], [0.52, 0.559, 3.36], [0.275, -0.981, 2.37]],
 "forces": [[-0.2, -0.2, -0.3], [-0.1, 0.1, 0.1], [-1.7, -0.3, -0.2], [-135.3, 19.2, -5.2], [-2.9, 1.3, -0.4], [0.7, -0.9, -0.5], [-2.1, 0.8, -0.5], [-0.2, -0.3, 0.5], [-0.1, 0.4, 0.5], [0.2, -0.1, 0.0], [-0.1, 0.1, 0.1], [0.3, -0.3, 0.0], [141.7, -20.1, 6.0], [0.3, 0.0, -0.2], [0.1, 0.3, -0.2], [-0.3, 0.1, 0.4], [-0.1, -0.2, 0.0], [0.0, -0.2, -0.3], [0.0, 0.1, 0.2]]}